# Enthalpies of homolysis, computed (gas phase, 298.15 K, machine-learned potential, ±2 kJ/mol)

## CNC(OC1(O)CCCC1)c1nnc(OC(F)(F)F)s1

{"bond": "C-N", "radicals_formed": "methyl radical, [CH3] + [NH]C(OC1(O)CCCC1)c1nnc(OC(F)(F)F)s1", "enthalpy_of_homolysis_kj_per_mol": 356}
{"bond": "C-N", "radicals_formed": "C[NH] + OC1(O[CH]c2nnc(OC(F)(F)F)s2)CCCC1", "enthalpy_of_homolysis_kj_per_mol": 304}
{"bond": "C-O", "radicals_formed": "CN[CH]c1nnc(OC(F)(F)F)s1 + [O]C1(O)CCCC1", "enthalpy_of_homolysis_kj_per_mol": 281}
{"bond": "C-O", "radicals_formed": "CNC([O])c1nnc(OC(F)(F)F)s1 + O[C]1CCCC1", "enthalpy_of_homolysis_kj_per_mol": 386}
{"bond": "C-O", "radicals_formed": "CNC(O[C]1CCCC1)c1nnc(OC(F)(F)F)s1 + hydroxyl radical, [OH]", "enthalpy_of_homolysis_kj_per_mol": 424}
{"bond": "C-C", "radicals_formed": "CN[CH]OC1(O)CCCC1 + FC(F)(F)Oc1nn[c]s1", "enthalpy_of_homolysis_kj_per_mol": 432}
{"bond": "C-O", "radicals_formed": "CNC(OC1(O)CCCC1)c1nn[c]s1 + [O]C(F)(F)F", "enthalpy_of_homolysis_kj_per_mol": 449}
{"bond": "C-O", "radicals_formed": "CNC(OC1(O)CCCC1)c1nnc([O])s1 + F[C](F)F", "enthalpy_of_homolysis_kj_per_mol": 306}
{"bond": "C-F", "radicals_formed": "CNC(OC1(O)CCCC1)c1nnc(O[C](F)F)s1 + fluorine atom, [F]", "enthalpy_of_homolysis_kj_per_mol": 533}
{"bond": "C-H", "radicals_formed": "[CH2]NC(OC1(O)CCCC1)c1nnc(OC(F)(F)F)s1 + hydrogen atom, [H]", "enthalpy_of_homolysis_kj_per_mol": 392}
{"bond": "N-H", "radicals_formed": "C[N]C(OC1(O)CCCC1)c1nnc(OC(F)(F)F)s1 + hydrogen atom, [H]", "enthalpy_of_homolysis_kj_per_mol": 408}
{"bond": "C-H", "radicals_formed": "CN[C](OC1(O)CCCC1)c1nnc(OC(F)(F)F)s1 + hydrogen atom, [H]", "enthalpy_of_homolysis_kj_per_mol": 334}
{"bond": "O-H", "radicals_formed": "CNC(OC1([O])CCCC1)c1nnc(OC(F)(F)F)s1 + hydrogen atom, [H]", "enthalpy_of_homolysis_kj_per_mol": 443}
{"bond": "C-H", "radicals_formed": "CNC(OC1(O)[CH]CCC1)c1nnc(OC(F)(F)F)s1 + hydrogen atom, [H]", "enthalpy_of_homolysis_kj_per_mol": 418}
{"bond": "C-H", "radicals_formed": "CNC(OC1(O)C[CH]CC1)c1nnc(OC(F)(F)F)s1 + hydrogen atom, [H]", "enthalpy_of_homolysis_kj_per_mol": 405}

## C=CN1CCCCC1

{"bond": "C-N", "radicals_formed": "vinyl radical, [CH]=C + C1CC[N]CC1", "enthalpy_of_homolysis_kj_per_mol": 406}
{"bond": "C-H", "radicals_formed": "[CH]=CN1CCCCC1 + hydrogen atom, [H]", "enthalpy_of_homolysis_kj_per_mol": 470}
{"bond": "C-H", "radicals_formed": "C=[C]N1CCCCC1 + hydrogen atom, [H]", "enthalpy_of_homolysis_kj_per_mol": 447}
{"bond": "C-H", "radicals_formed": "C=CN1[CH]CCCC1 + hydrogen atom, [H]", "enthalpy_of_homolysis_kj_per_mol": 381}
{"bond": "C-H", "radicals_formed": "C=CN1C[CH]CCC1 + hydrogen atom, [H]", "enthalpy_of_homolysis_kj_per_mol": 421}
{"bond": "C-H", "radicals_formed": "C=CN1CC[CH]CC1 + hydrogen atom, [H]", "enthalpy_of_homolysis_kj_per_mol": 416}

## CCc1cnc(C=O)cn1

{"bond": "C-C", "radicals_formed": "methyl radical, [CH3] + [CH2]c1cnc(C=O)cn1", "enthalpy_of_homolysis_kj_per_mol": 326}
{"bond": "C-C", "radicals_formed": "ethyl radical, [CH2]C + O=Cc1cn[c]cn1", "enthalpy_of_homolysis_kj_per_mol": 421}
{"bond": "C-C", "radicals_formed": "CCc1cn[c]cn1 + formyl radical, [CH]=O", "enthalpy_of_homolysis_kj_per_mol": 391}
{"bond": "C-H", "radicals_formed": "[CH2]Cc1cnc(C=O)cn1 + hydrogen atom, [H]", "enthalpy_of_homolysis_kj_per_mol": 427}
{"bond": "C-H", "radicals_formed": "C[CH]c1cnc(C=O)cn1 + hydrogen atom, [H]", "enthalpy_of_homolysis_kj_per_mol": 359}
{"bond": "C-H", "radicals_formed": "CCc1[c]nc(C=O)cn1 + hydrogen atom, [H]", "enthalpy_of_homolysis_kj_per_mol": 450}
{"bond": "C-H", "radicals_formed": "CCc1cnc([C]=O)cn1 + hydrogen atom, [H]", "enthalpy_of_homolysis_kj_per_mol": 389}
{"bond": "C-H", "radicals_formed": "CCc1cnc(C=O)[c]n1 + hydrogen atom, [H]", "enthalpy_of_homolysis_kj_per_mol": 455}

## O=C(O)c1cc(Cc2ccccc2)on1

{"bond": "C-O", "radicals_formed": "O=[C]c1cc(Cc2ccccc2)on1 + hydroxyl radical, [OH]", "enthalpy_of_homolysis_kj_per_mol": 460}
{"bond": "C-C", "radicals_formed": "O=[C]O + [c]1cc(Cc2ccccc2)on1", "enthalpy_of_homolysis_kj_per_mol": 445}
{"bond": "C-C", "radicals_formed": "O=C(O)c1c[c]on1 + benzyl radical, [CH2]c1ccccc1", "enthalpy_of_homolysis_kj_per_mol": 421}
{"bond": "C-C", "radicals_formed": "[CH2]c1cc(C(=O)O)no1 + phenyl radical, [c]1ccccc1", "enthalpy_of_homolysis_kj_per_mol": 378}
{"bond": "O-H", "radicals_formed": "[O]C(=O)c1cc(Cc2ccccc2)on1 + hydrogen atom, [H]", "enthalpy_of_homolysis_kj_per_mol": 463}
{"bond": "C-H", "radicals_formed": "O=C(O)c1[c]c(Cc2ccccc2)on1 + hydrogen atom, [H]", "enthalpy_of_homolysis_kj_per_mol": 514}
{"bond": "C-H", "radicals_formed": "O=C(O)c1cc([CH]c2ccccc2)on1 + hydrogen atom, [H]", "enthalpy_of_homolysis_kj_per_mol": 336}
{"bond": "C-H", "radicals_formed": "O=C(O)c1cc(Cc2[c]cccc2)on1 + hydrogen atom, [H]", "enthalpy_of_homolysis_kj_per_mol": 472}
{"bond": "C-H", "radicals_formed": "O=C(O)c1cc(Cc2c[c]ccc2)on1 + hydrogen atom, [H]", "enthalpy_of_homolysis_kj_per_mol": 471}
{"bond": "C-H", "radicals_formed": "O=C(O)c1cc(Cc2cc[c]cc2)on1 + hydrogen atom, [H]", "enthalpy_of_homolysis_kj_per_mol": 473}